Computed electron affinities of radicals (gas phase, 298.15 K, from a machine-learned potential, ±2 kJ/mol)

radical,anion,electron affinity (kJ/mol)
CO[C]1CC(N(C)C)CCC1=O,CO[C-]1CC(N(C)C)CCC1=O,135.2
COC1CCC(=O)[C](N(C)C)C1,COC1CCC(=O)[C-](N(C)C)C1,135.4
COC1CCC(=O)[C](O)C1,COC1CCC(=O)[C-](O)C1,136.5
CO[C]1CC(OC(C)=O)CCC1=O,CO[C-]1CC(OC(C)=O)CCC1=O,150.6
CO[C]1CC(S)CCC1=O,CO[C-]1CC(S)CCC1=O,151.4
CO[C]1CC(F)CCC1=O,CO[C-]1CC(F)CCC1=O,153.0
COC1CCC(=O)[C](F)C1,COC1CCC(=O)[C-](F)C1,167.3
COC1CCC(=O)[C](C(C)(C)C)C1,COC1CCC(=O)[C-](C(C)(C)C)C1,171.6
COC1C[CH]C(=O)C(C(C)(C)C)C1,COC1C[CH-]C(=O)C(C(C)(C)C)C1,172.6
COC1CC(N(C)C)C[CH]C1=O,COC1CC(N(C)C)C[CH-]C1=O,177.6
COC1CCC(=O)[C](Cc2ccccc2)C1,COC1CCC(=O)[C-](Cc2ccccc2)C1,182.1
COC1C[CH]C(=O)C(N(C)C)C1,COC1C[CH-]C(=O)C(N(C)C)C1,182.9
COC1C[CH]C(=O)C(Cc2ccccc2)C1,COC1C[CH-]C(=O)C(Cc2ccccc2)C1,189.2
COC1CC(S)C[CH]C1=O,COC1CC(S)C[CH-]C1=O,191.5
COC1CC(OC(C)=O)C[CH]C1=O,COC1CC(OC(C)=O)C[CH-]C1=O,192.1
[CH2]C(=O)OC1CCC(=O)C(OC)C1,[CH2-]C(=O)OC1CCC(=O)C(OC)C1,193.3
COC1C[CH]C(=O)C(F)C1,COC1C[CH-]C(=O)C(F)C1,197.1
COC1CC(F)C[CH]C1=O,COC1CC(F)C[CH-]C1=O,199.1
COC1C[CH]C(=O)C(C=O)C1,COC1C[CH-]C(=O)C(C=O)C1,205.7
COC1C[CH]C(=O)C(C(C)=O)C1,COC1C[CH-]C(=O)C(C(C)=O)C1,206.0
COC1C[CH]C(=O)C(O)C1,COC1C[CH-]C(=O)C(O)C1,209.3
COC1C[CH]C(=O)C(C(N)=O)C1,COC1C[CH-]C(=O)C(C(N)=O)C1,221.2
[CH2]C(=O)C1CC(OC)CCC1=O,[CH2-]C(=O)C1CC(OC)CCC1=O,223.2
COC1CCC(=O)C([O])C1,COC1CCC(=O)C([O-])C1,241.3
COC1CC([S])CCC1=O,COC1CC([S-])CCC1=O,248.6
COC1CCC(=O)[C](C(N)=O)C1,COC1CCC(=O)[C-](C(N)=O)C1,254.9
COC1CCC(=O)[C](C(C)=O)C1,COC1CCC(=O)[C-](C(C)=O)C1,262.1
COC1CCC(=O)[C](C=O)C1,COC1CCC(=O)[C-](C=O)C1,267.0
COC1CCC(=O)C(C([NH])=O)C1,COC1CCC(=O)C(C([NH-])=O)C1,311.0